## Computed electron affinities of radicals (isolated molecules, 298.15 K, ±2 kJ/mol)

| radical | anion | electron affinity (kJ/mol) |
| --- | --- | --- |
| [CH2]C(=O)c1cccc2cc(CC)[nH]c12 | [CH2-]C(=O)c1cccc2cc(CC)[nH]c12 | 217 |
| CCC1=Cc2cccc(C(C)=O)c2[N]1 | CCc1cc2cccc(C(C)=O)c2[n-]1 | 270 |